## Geometry (computed, gas phase, Å, at the energy minimum)

26
C8H14O4
H -1.415 0.775 1.961
C 3.599 0.213 -1.263
C 3.621 0.824 0.117
H -3.101 1.033 -0.591
H -2.139 -1.629 1.863
H 4.532 0.514 0.626
C -0.947 -0.544 -1.199
C -1.635 -0.387 0.155
H -3.633 -0.648 -0.623
H -2.145 -2.480 0.316
H -0.936 1.639 0.479
H -0.930 0.402 -1.742
C -1.630 -1.718 0.901
H 0.081 -0.890 -1.093
H 4.433 0.528 -1.915
C -0.936 0.678 0.989
O 2.545 0.375 0.913
O 0.426 0.305 1.279
H -0.612 -2.058 1.084
H -1.484 -1.277 -1.803
H -3.582 0.227 0.908
O 2.760 -0.561 -1.641
O 1.217 1.779 -0.251
C -3.072 0.088 -0.047
H 3.621 1.911 0.019
C 1.362 0.903 0.559
SMILES: CC(C)(C)COC(=O)OCC=O

19
C6H8BrF3O
H -0.281 -2.428 -1.995
C 0.228 -2.266 -1.052
C 0.106 2.483 1.776
H -1.518 -0.544 0.026
C -0.638 1.387 -0.160
F 0.582 2.254 2.986
F 0.987 3.238 1.112
H -1.260 -0.011 -1.635
O -0.118 1.307 1.182
F -1.009 3.216 1.896
C -0.818 -0.032 -0.638
H -1.592 1.911 -0.142
H 1.116 -3.143 0.644
H 0.982 -0.788 0.288
H 0.388 -4.313 -0.589
C 0.463 -0.850 -0.664
C 0.595 -3.296 -0.292
H 0.069 1.930 -0.785
Br 1.718 -0.055 -1.959
SMILES: C=C[C@@H](Br)CCOC(F)(F)F